Calculated enthalpies of isomers (gas phase, 298.15 K, ±0.8 kJ/mol):

**C3H7ClN2**

{"isomer": "C[C@]1(N)N[C@@H]1Cl", "enthalpy_above_the_lowest_of_these_kj_per_mol": 2}
{"isomer": "C[C@]1(N)N[C@H]1Cl", "enthalpy_above_the_lowest_of_these_kj_per_mol": 0}

**C10H8OS2**

{"isomer": "c1csc([C@@H]2O[C@@H]2c2cccs2)c1", "enthalpy_above_the_lowest_of_these_kj_per_mol": 7}
{"isomer": "c1csc([C@H]2O[C@@H]2c2cccs2)c1", "enthalpy_above_the_lowest_of_these_kj_per_mol": 0}

**C5H8O2**

{"isomer": "C/C=C\\C(=O)OC", "enthalpy_above_the_lowest_of_these_kj_per_mol": 8}
{"isomer": "C/C=C/C(=O)OC", "enthalpy_above_the_lowest_of_these_kj_per_mol": 0}

**C12H19N**

{"isomer": "C=C[C@H](N/C=C\\C(=C)C)C1CCC1", "enthalpy_above_the_lowest_of_these_kj_per_mol": 10}
{"isomer": "C=C[C@H](N/C=C/C(=C)C)C1CCC1", "enthalpy_above_the_lowest_of_these_kj_per_mol": 0}